Conformers, calculated (gas phase, atoms numbered as in the SMILES, hydrogens last, from a machine-learned potential, ±0.1 kcal/mol):

CC(=O)[C@@]12O[C@@](Cl)(/C=C/C(=O)O)C[C@@H]1[C@@H]2C:

conformer	shape	relative energy (kcal/mol)
1	C1-C2-C4-O5 2°; O5-C6-C8-C9 115°; C8-C9-C10-O11 3°; C9-C10-O12-H22 -180°	0.00
2	C1-C2-C4-O5 2°; O5-C6-C8-C9 115°; C8-C9-C10-O11 -178°; C9-C10-O12-H22 -180°	0.33
3	C1-C2-C4-O5 2°; O5-C6-C8-C9 -118°; C8-C9-C10-O11 -2°; C9-C10-O12-H22 180°	0.40
4	C1-C2-C4-O5 -171°; O5-C6-C8-C9 -1°; C8-C9-C10-O11 -4°; C9-C10-O12-H22 -180°	2.14

CC(=O)[C@@]12O[C@@](Cl)(/C=C/C(=O)O)C[C@@H]1[C@H]2C:

conformer	shape	relative energy (kcal/mol)
1	C1-C2-C4-O5 14°; O5-C6-C8-C9 2°; C8-C9-C10-O11 -1°; C9-C10-O12-H22 180°	0.00
2	C1-C2-C4-O5 15°; O5-C6-C8-C9 3°; C8-C9-C10-O11 180°; C9-C10-O12-H22 180°	0.27
3	C1-C2-C4-O5 17°; O5-C6-C8-C9 139°; C8-C9-C10-O11 1°; C9-C10-O12-H22 -180°	1.24
4	C1-C2-C4-O5 16°; O5-C6-C8-C9 138°; C8-C9-C10-O11 -180°; C9-C10-O12-H22 -180°	1.41

CC(=O)[C@@]12O[C@@](Cl)(/C=C\C(=O)O)C[C@@H]1[C@@H]2C:

conformer	shape	relative energy (kcal/mol)
1	C1-C2-C4-O5 -3°; O5-C6-C8-C9 90°; C8-C9-C10-O11 -25°; C9-C10-O12-H22 178°	0.00
2	C1-C2-C4-O5 -2°; O5-C6-C8-C9 112°; C8-C9-C10-O11 -23°; C9-C10-O12-H22 178°	0.23
3	C1-C2-C4-O5 -159°; O5-C6-C8-C9 26°; C8-C9-C10-O11 69°; C9-C10-O12-H22 168°; hydrogen bond O12-H···O3 2.26 Å	1.12
4	C1-C2-C4-O5 2°; O5-C6-C8-C9 97°; C8-C9-C10-O11 122°; C9-C10-O12-H22 -177°	1.53

CC(=O)[C@@]12SC[C@@H](C)[C@H](C)[C@]1(O)[C@@]2(C)OC(=O)n1cnnn1:

conformer	shape	relative energy (kcal/mol)
1	C1-C2-C4-S5 70°; C9-C11-O12-H36 115°; C11-C13-O15-C16 -71°; C13-O15-C16-O17 -13°; O15-C16-N18-C19 179°; hydrogen bond O12-H···O3 1.88 Å	0.00
2	C1-C2-C4-S5 5°; C9-C11-O12-H36 172°; C11-C13-O15-C16 135°; C13-O15-C16-O17 0°; O15-C16-N18-C19 178°; hydrogen bond O12-H···O3 1.81 Å	0.51
3	C1-C2-C4-S5 -59°; C9-C11-O12-H36 -146°; C11-C13-O15-C16 142°; C13-O15-C16-O17 17°; O15-C16-N18-C19 -179°	1.52
4	C1-C2-C4-S5 -76°; C9-C11-O12-H36 -68°; C11-C13-O15-C16 -64°; C13-O15-C16-O17 -6°; O15-C16-N18-C19 -10°; hydrogen bond O12-H···O17 2.27 Å	3.29